Calculated geometry (isolated molecules, Å, at the energy minimum)

**FC(F)c1cccc2ccc(Cl)cc12, C11H7ClF2**

Rotational constants (GHz): 0.827, 0.510, 0.334

21
FC(F)c1cccc2ccc(Cl)cc12 C11H7ClF2
H 3.1750 0.2566 0.8080
C 2.2132 -0.1326 0.5005
C -0.2602 -1.1521 -0.2963
C -1.2823 1.0594 -0.0871
H 2.9457 -2.1525 0.2672
H 0.7570 -3.0471 -0.4383
C 1.3610 2.1547 0.7575
C 1.1393 0.7163 0.4158
C -0.1388 0.2276 0.0132
C 0.8718 -1.9986 -0.1978
F 0.5677 2.5473 1.7933
C -1.5175 -1.6625 -0.7012
F 1.0500 2.9677 -0.2907
H -1.6025 -2.7146 -0.9372
C 2.0857 -1.5034 0.1932
C -2.6126 -0.8478 -0.7952
H -1.2207 2.1104 0.1449
Cl -3.8757 1.5295 -0.6010
H 2.3947 2.3517 1.0363
C -2.4768 0.5195 -0.4813
H -3.5741 -1.2295 -1.1038

**Cc1cnccc1N(C)C, C8H12N2**

Rotational constants (GHz): 2.149, 1.178, 0.824

22
Cc1cnccc1N(C)C C8H12N2
C 0.2488 -0.2274 -0.1667
H -2.8955 0.8385 -0.1713
C 0.8428 0.3046 0.9928
H 0.6369 0.6411 3.0888
N -1.1518 -0.2998 -0.2775
C -1.8294 0.9890 -0.3337
H -2.7364 -1.2907 -1.1614
C 2.2323 0.3176 1.0516
H -1.4558 1.6577 0.4329
C 1.1016 -0.7257 -1.1538
H -1.6901 1.4710 -1.3099
H 2.7092 0.7050 1.9453
N 3.0589 -0.1359 0.1052
H -0.2247 1.8192 2.1139
H -1.2047 -2.1696 -1.2081
H -1.4899 -0.8126 -2.3212
C 2.4763 -0.6551 -0.9740
H 0.7116 -1.1581 -2.0624
H -0.8676 0.1869 2.2740
H 3.1394 -1.0335 -1.7418
C -1.6622 -1.1880 -1.3036
C 0.0501 0.7659 2.1808

**CC(=O)CS(=O)(=O)c1ccc(Cc2conc2OC(F)(F)F)o1, C12H10F3NO6S**

Rotational constants (GHz): 0.570, 0.101, 0.095

33
CC(=O)CS(=O)(=O)c1ccc(Cc2conc2OC(F)(F)F)o1 C12H10F3NO6S
S -0.9450 1.2460 3.0858
C -2.5807 -1.8792 3.4145
O 0.4289 1.1411 0.8133
C 1.5184 0.0446 2.4404
O -1.5244 -1.5930 1.2905
O -1.1829 2.6455 2.9505
H -2.1921 -1.4390 4.3328
H -2.2754 -2.9162 3.3234
O 1.6162 0.7351 -4.1975
H -0.5999 -1.0849 -0.7139
H 1.7401 -0.3688 3.4076
C 0.4224 0.7769 2.1218
F 2.5052 1.3824 -6.0428
C -0.2011 -0.7632 -1.6632
C 1.7781 0.8448 -1.1720
C -2.0868 -1.0929 2.2402
H -2.3536 0.8129 1.2660
C 1.5524 0.6095 -5.5568
O -0.8076 -1.2557 -2.7576
C 2.2732 -0.0475 1.2321
C -2.2993 0.4112 2.2755
F 1.7697 -0.6339 -5.9510
H -3.6692 -1.8156 3.4554
F 0.3899 1.0108 -6.0405
C 0.8116 0.0674 -2.0103
C 0.7494 0.0227 -3.4268
H 1.6889 1.9095 -1.3963
N -0.1908 -0.7461 -3.8936
H 3.2107 -0.5531 1.0842
H -3.1743 0.7050 2.8555
C 1.5695 0.6223 0.2806
O -0.7418 0.6467 4.3698
H 2.7998 0.5549 -1.4176

**CC(C)C[C@@H](Cl)c1ccccc1, C11H15Cl**

Rotational constants (GHz): 0.933, 0.601, 0.461

27
CC(C)C[C@@H](Cl)c1ccccc1 C11H15Cl
H 1.2666 0.4594 0.2162
H -0.8669 0.5577 -2.3245
C -0.5765 1.5188 0.4493
C 0.0429 -2.7086 -2.3096
C -1.5026 0.3179 0.3172
H 1.8412 0.3452 2.6560
H -0.5179 2.0159 -0.5213
H 0.3113 -0.4449 2.3045
H 0.0594 -1.1743 -3.8136
H -1.0346 -2.2775 0.8734
C 0.8322 1.1669 0.9281
C -0.2688 -3.0173 -0.9924
H -0.1148 -4.0190 -0.6170
H 0.3258 1.1647 3.0322
Cl -3.1189 0.9053 -0.2398
C -0.6869 -0.4398 -1.9464
C -0.7862 -2.0348 -0.1521
C -0.1721 -1.4171 -2.7861
H 1.7236 2.8889 -0.0480
H 0.4442 -3.4682 -2.9650
H -1.0305 2.2306 1.1431
C 1.6917 2.4251 0.9377
C -0.9929 -0.7405 -0.6182
H 1.2915 3.1579 1.6411
C 0.8232 0.5170 2.3069
H -1.6977 -0.1256 1.2901
H 2.7137 2.1963 1.2384

**Nc1cnc(C(F)(F)F)cc1[N+](=O)[O-], C6H4F3N3O2**

Rotational constants (GHz): 1.332, 0.434, 0.347

18
Nc1cnc(C(F)(F)F)cc1[N+](=O)[O-] C6H4F3N3O2
H -1.6358 -0.3822 2.1977
C -0.2544 -1.3094 -0.5925
H 0.1574 2.7129 1.8578
C -1.0198 -0.3186 1.3074
C 0.5027 -0.2160 -0.9323
F 0.4824 -2.4070 -2.5299
F 0.1229 -3.6197 -0.7855
O 1.9195 1.9829 -1.5038
N -1.0098 -1.3637 0.5182
O 1.3151 3.0042 0.3046
C -0.2969 -2.5430 -1.4518
C -0.2893 0.8817 1.0831
H -0.9363 1.7460 2.8067
F -1.5343 -2.7984 -1.8802
N 1.2974 2.0365 -0.4581
N -0.4090 1.8928 1.9680
H 1.1027 -0.1890 -1.8268
C 0.4855 0.8898 -0.0826